**Electron affinities of radicals (computed, gas phase, 298.15 K, ±1.8 kJ/mol)**

radical: anion, electron affinity (kJ/mol)
[NH]c1cc(Cl)on1: [NH-]c1cc(Cl)on1, 220.4
[NH]c1cc(F)no1: [NH-]c1cc(F)no1, 235.0
[NH]c1cc(N)on1: [NH-]c1cc(N)on1, 174.7
[NH]c1cc(N)no1: [NH-]c1cc(N)no1, 194.2
[NH]c1cc(S)no1: [NH-]c1cc(S)no1, 223.8
Nc1cc([S])no1: Nc1cc([S-])no1, 253.5
[O]C(=O)c1cc(F)on1: O=C([O-])c1cc(F)on1, 398.0
[O]C(=O)c1cc(O)no1: O=C([O-])c1cc(O)no1, 400.0
[O]c1cc(C(=O)O)on1: O=C(O)c1cc([O-])no1, 322.6
[O]Cc1cc(C=O)on1: O=Cc1cc(C[O-])no1, 254.4
[O]c1cc(C=O)on1: O=Cc1cc([O-])no1, 313.6